Computed enthalpies of homolysis (gas phase, 298.15 K, some bonds left out, ±0.5 kcal/mol):

CP(C)c1conn1:

bond  radicals formed         enthalpy of homolysis (kcal/mol)
C-P   [CH3] + C[P]c1conn1     72.2
C-P   C[P]C + [c]1conn1       97.1
C-H   [CH2]P(C)c1conn1 + [H]  99.0

CP(C)c1csnn1:

bond  radicals formed         enthalpy of homolysis (kcal/mol)
C-P   [CH3] + C[P]c1csnn1     71.8
C-P   C[P]C + [c]1csnn1       91.5
C-H   [CH2]P(C)c1csnn1 + [H]  99.0
C-H   CP(C)c1[c]snn1 + [H]    119.0

CP(C)c1nc(OC(F)(F)F)cc(C(N)=O)n1:

bond  radicals formed                             enthalpy of homolysis (kcal/mol)
C-P   [CH3] + C[P]c1nc(OC(F)(F)F)cc(C(N)=O)n1     72.2
C-P   C[P]C + NC(=O)c1cc(OC(F)(F)F)n[c]n1         84.6
C-O   CP(C)c1n[c]cc(C(N)=O)n1 + [O]C(F)(F)F       109.9
C-O   CP(C)c1nc([O])cc(C(N)=O)n1 + F[C](F)F       92.5
C-F   CP(C)c1nc(O[C](F)F)cc(C(N)=O)n1 + [F]       126.5
C-C   CP(C)c1n[c]cc(OC(F)(F)F)n1 + N[C]=O         99.0
C-N   CP(C)c1nc([C]=O)cc(OC(F)(F)F)n1 + [NH2]     106.2
C-H   [CH2]P(C)c1nc(OC(F)(F)F)cc(C(N)=O)n1 + [H]  98.1
C-H   CP(C)c1nc(OC(F)(F)F)[c]c(C(N)=O)n1 + [H]    119.0
N-H   CP(C)c1nc(OC(F)(F)F)cc(C([NH])=O)n1 + [H]   117.2

CP(C)c1ncc(F)[nH]1:

bond  radicals formed               enthalpy of homolysis (kcal/mol)
C-P   [CH3] + C[P]c1ncc(F)[nH]1     70.2
C-P   C[P]C + Fc1cn[c][nH]1         92.0
C-F   CP(C)c1nc[c][nH]1 + [F]       127.4
C-H   [CH2]P(C)c1ncc(F)[nH]1 + [H]  99.4
C-H   CP(C)c1n[c]c(F)[nH]1 + [H]    118.3
N-H   CP(C)C1=NC=C(F)[N]1 + [H]     89.4

CP(C)c1nccc(NO)n1:

bond  radicals formed              enthalpy of homolysis (kcal/mol)
C-P   [CH3] + C[P]c1nccc(NO)n1     72.5
C-P   C[P]C + ONc1ccn[c]n1         82.4
C-N   CP(C)c1n[c]ccn1 + [NH]O      85.6
N-O   CP(C)c1nccc([NH])n1 + [OH]   57.7
C-H   [CH2]P(C)c1nccc(NO)n1 + [H]  97.7
C-H   CP(C)c1n[c]cc(NO)n1 + [H]    106.8
C-H   CP(C)c1nc[c]c(NO)n1 + [H]    115.4
N-H   CP(C)c1nccc([N]O)n1 + [H]    78.1
O-H   CP(C)c1nccc(N[O])n1 + [H]    73.7

CP(C)c1ncccc1Nc1cc2ccccc2nn1:

bond  radicals formed                         enthalpy of homolysis (kcal/mol)
C-P   [CH3] + C[P]c1ncccc1Nc1cc2ccccc2nn1     71.6
C-P   C[P]C + [c]1ncccc1Nc1cc2ccccc2nn1       79.2
C-N   CP(C)c1[c]cccn1 + [NH]c1cc2ccccc2nn1    92.1
C-N   CP(C)c1ncccc1[NH] + [c]1cc2ccccc2nn1    92.3
C-H   [CH2]P(C)c1ncccc1Nc1cc2ccccc2nn1 + [H]  98.9
C-H   CP(C)c1n[c]ccc1Nc1cc2ccccc2nn1 + [H]    107.8
C-H   CP(C)c1nc[c]cc1Nc1cc2ccccc2nn1 + [H]    112.6
C-H   CP(C)c1ncc[c]c1Nc1cc2ccccc2nn1 + [H]    110.4
N-H   CP(C)c1ncccc1[N]c1cc2ccccc2nn1 + [H]    87.6
C-H   CP(C)c1ncccc1Nc1[c]c2ccccc2nn1 + [H]    110.2
C-H   CP(C)c1ncccc1Nc1cc2[c]cccc2nn1 + [H]    113.3
C-H   CP(C)c1ncccc1Nc1cc2c[c]ccc2nn1 + [H]    112.7
C-H   CP(C)c1ncccc1Nc1cc2cc[c]cc2nn1 + [H]    113.1
C-H   CP(C)c1ncccc1Nc1cc2ccc[c]c2nn1 + [H]    115.2

CP(C)c1nccnn1:

bond  radicals formed          enthalpy of homolysis (kcal/mol)
C-P   [CH3] + C[P]c1nccnn1     72.6
C-P   C[P]C + [c]1nccnn1       84.1
C-H   [CH2]P(C)c1nccnn1 + [H]  97.9
C-H   CP(C)c1n[c]cnn1 + [H]    104.5
C-H   CP(C)c1nc[c]nn1 + [H]    108.7

CP(C)c1ncco1:

bond  radicals formed         enthalpy of homolysis (kcal/mol)
C-P   [CH3] + C[P]c1ncco1     70.5
C-P   C[P]C + [c]1ncco1       93.4
C-H   [CH2]P(C)c1ncco1 + [H]  98.6
C-H   CP(C)c1n[c]co1 + [H]    118.8
C-H   CP(C)c1nc[c]o1 + [H]    121.0